Geometry (computed, isolated molecules, Å, at the energy minimum)

44
C14H24N4OS
S 3.054 -0.005 0.474
H 1.162 -1.657 -0.947
C -1.505 -2.147 -1.243
H -3.478 -1.883 -0.405
C -0.785 -1.535 -0.030
O 0.796 4.544 1.649
C 2.582 1.673 -0.005
H -2.303 -1.517 -3.165
C -2.862 -2.696 -0.790
C 0.722 0.265 1.920
C 1.798 2.396 1.079
C 1.504 3.830 0.656
H -2.270 -0.259 -1.938
C 0.486 1.682 1.411
N 0.441 -5.109 -1.903
H -2.727 -3.439 -0.006
H 0.927 3.826 -0.281
H 0.248 2.535 3.371
N -0.234 -4.301 -1.040
C -0.292 2.518 2.421
H -1.070 3.949 1.009
H -0.683 -2.317 0.726
H 0.484 -0.043 -0.939
N -0.292 -3.489 -3.023
H 2.428 4.380 0.485
H -1.442 -0.766 0.385
H -0.234 -0.176 2.213
H 2.407 2.429 1.987
C 1.412 -0.652 0.911
H 2.013 1.649 -0.937
N 0.414 -4.633 -3.098
H -1.274 2.076 2.608
C 0.588 -0.951 -0.342
H 1.636 -1.601 1.403
H 3.523 2.185 -0.210
C -0.457 3.942 1.921
H -0.941 4.574 2.663
H -0.108 1.636 0.487
C -0.686 -3.294 -1.755
H -0.773 -0.730 -2.738
C -1.716 -1.106 -2.342
H 1.338 0.314 2.821
H -0.441 -2.931 -3.844
H -3.390 -3.165 -1.620
SMILES: CC(C)(CC[C@@H]1C[C@H]2CCOC[C@@H]2CS1)c1nnn[nH]1

44
C14H24N4OS
H 0.396 2.417 -0.814
H 0.685 3.439 -4.350
C 1.308 -3.151 3.539
C 0.440 0.357 3.143
C -0.429 -0.865 3.414
H 1.393 1.169 -1.547
C -0.514 0.462 -0.874
H -1.160 -2.641 2.503
H -1.881 -0.924 0.996
H -1.895 0.933 -4.845
C -1.454 2.656 -2.830
H 1.489 0.078 3.052
C 0.031 -1.570 4.686
H 1.722 -1.886 1.868
H -0.569 -0.385 -1.564
H -1.474 3.452 -2.087
N -0.995 0.521 -4.678
H -2.223 1.932 -2.562
H -0.695 -2.349 4.956
H 0.968 3.920 -2.671
C -0.417 -1.873 2.256
S -0.072 1.280 1.677
N -0.601 -0.562 -5.374
C -0.841 -1.255 0.925
H -1.456 -0.521 3.567
C -0.005 -0.069 0.461
H -0.797 -2.027 0.149
H 1.041 -0.364 0.345
H 0.595 -3.939 3.818
H -1.711 3.100 -3.793
H -1.534 0.829 -0.728
O 1.314 -2.149 4.540
H 1.949 2.641 -3.406
H 0.900 -3.380 1.442
C -0.059 2.032 -2.867
H 0.108 -0.868 5.516
H 0.362 1.063 3.970
H 2.308 -3.580 3.532
C -0.027 0.871 -3.815
N 0.963 0.016 -3.965
C 0.938 -2.577 2.182
C 0.952 3.074 -3.358
C 0.371 1.547 -1.473
N 0.574 -0.853 -4.936
SMILES: CC(C)(CC[C@@H]1C[C@H]2CCOC[C@H]2CS1)c1nnn[nH]1

50
C17H31NO
H 1.783 1.669 0.709
H 2.830 -5.270 2.504
H -2.563 0.029 -3.772
C -2.107 1.003 -3.583
H -4.038 4.153 -1.444
H -3.621 1.496 -0.740
H -2.326 3.271 0.026
C -0.945 0.831 -2.605
H -0.324 1.730 -2.585
C 1.867 -1.720 1.344
H 0.473 -4.628 1.878
H 0.740 -0.519 -0.827
H 2.746 -1.547 3.296
C 3.060 -1.825 2.288
C -2.922 3.416 -3.140
H 0.116 1.024 2.546
H -0.308 -0.017 -2.852
H -2.169 -0.280 -1.250
C -2.742 1.773 -1.335
C 0.501 0.005 2.576
C 3.602 -3.252 2.298
C 1.329 -3.998 1.642
H 2.217 -1.976 0.330
O 0.868 -2.662 1.719
C -0.771 0.783 -0.024
C 2.254 0.715 0.944
H -0.221 1.725 -0.069
H 1.645 -4.217 0.612
H -0.327 -0.674 2.774
C -2.991 4.060 -1.765
H 2.125 -4.099 3.619
N -2.236 3.100 -0.966
H 4.029 -3.481 1.317
H -1.409 0.830 0.863
H 2.857 0.420 0.083
H -0.419 -1.313 0.223
H -2.529 5.046 -1.723
H 4.409 -3.348 3.025
H -4.127 1.618 -3.029
C -3.097 1.917 -2.842
H 1.196 -0.055 3.413
H -3.671 3.798 -3.832
C -1.657 0.691 -1.258
H -1.935 3.597 -3.568
H 2.921 0.879 1.789
H -1.809 1.418 -4.547
C 0.176 -0.406 0.104
C 2.482 -4.240 2.597
C 1.193 -0.340 1.258
H 3.843 -1.133 1.980
SMILES: CC(C)(CC[C@@H]1CC[C@@H]2CCN[C@@H]21)[C@H]1CCCCO1

50
C17H31NO
C -0.077 0.331 -0.768
N 3.200 -0.420 -1.411
C -3.697 1.609 0.012
C 3.508 -1.864 1.882
H 0.131 3.005 -0.545
H -0.719 1.933 -2.761
H -0.577 2.492 0.989
H -4.515 0.865 1.857
C 5.162 -1.066 -0.120
C -4.799 0.906 0.801
H 1.586 -1.139 2.657
C 2.863 -0.595 -0.006
C 1.953 -1.778 1.852
H -2.034 0.756 -2.675
H -0.355 -0.506 -1.410
O -2.702 -0.524 -0.523
H 4.997 -1.086 -2.309
H -1.535 3.423 -0.163
H 1.498 -2.757 1.996
C -0.783 2.640 -0.072
H 0.769 0.827 -1.253
H 2.856 0.452 -1.786
H -3.495 2.591 0.440
C -3.657 -1.232 0.246
H -2.330 2.456 -2.278
H 3.622 -2.546 -0.142
C 4.690 -0.462 -1.470
C 3.867 -1.641 0.424
H 3.863 -2.812 2.280
C -1.610 1.641 -2.202
C 1.542 -1.181 0.469
H 5.120 0.530 -1.622
C -2.429 0.763 0.019
H -0.463 -0.742 1.056
H 0.656 0.597 1.254
H -2.123 0.633 1.069
H 5.957 -1.796 -0.258
H 3.054 0.320 0.586
H 3.926 -1.067 2.500
H 5.531 -0.283 0.544
C 0.370 -0.217 0.581
H -3.277 -1.359 1.269
H -5.694 -1.068 0.902
C -1.235 1.346 -0.750
H -5.399 -0.482 -0.734
H -4.024 1.753 -1.019
C -4.992 -0.512 0.279
H -3.744 -2.217 -0.211
H 1.274 -1.990 -0.218
H -5.730 1.471 0.744
SMILES: CC(C)(CC[C@@H]1CC[C@@H]2CCN[C@H]21)[C@H]1CCCCO1